Computed acidities of CC(=O)c1ccc2cccc(N(C)C)c2c1 (gas phase, 298.15 K, machine-learned potential, ±0.03 eV)

| ion formed | atom | deprotonation enthalpy (eV) |
| --- | --- | --- |
| [CH2-]C(=O)c1ccc2cccc(N(C)C)c2c1 | C | 15.706 |